## Vibrations, calculated (isolated molecules, harmonic)

### O=CCNS(=O)(=O)CC=O, C4H7NO4S

Vibrational wavenumbers, cm⁻¹: 52, 76, 118, 146, 162, 177, 233, 271, 303, 337, 436, 480, 491, 583, 666, 705, 713, 778, 804, 872, 908, 939, 1007, 1090, 1168, 1189, 1207, 1277, 1316, 1379, 1404, 1407, 1412, 1426, 1448, 1484, 1780, 1790, 2946, 2966, 3051, 3069, 3101, 3133, 3542
Zero-point energy: 322.0 kJ/mol
Entropy at 298.15 K (vibrations below 60 cm^-1 counted as 60): 423.3 J/(mol K)
Rotational constants (GHz): 1.488, 1.213, 0.864

### O=CCNS(=O)(=O)CCc1ccccc1, C10H13NO3S

Vibrational wavenumbers, cm⁻¹: 26, 36, 44, 76, 92, 116, 155, 163, 225, 242, 249, 332, 353, 363, 411, 441, 459, 512, 526, 546, 612, 628, 680, 714, 740, 761, 763, 796, 844, 864, 884, 909, 936, 992, 997, 1007, 1018, 1050, 1057, 1094, 1096, 1151, 1168, 1174, 1187, 1200, 1236, 1256, 1265, 1297, 1338, 1364, 1366, 1374, 1399, 1407, 1452, 1456, 1477, 1490, 1501, 1534, 1634, 1654, 1785, 2951, 3033, 3059, 3068, 3091, 3111, 3129, 3169, 3174, 3186, 3196, 3207, 3587
Zero-point energy: 585.8 kJ/mol
Entropy at 298.15 K (vibrations below 60 cm^-1 counted as 60): 509.5 J/(mol K)
Rotational constants (GHz): 0.965, 0.312, 0.255

### O=CCNS(=O)(=O)CF, C3H6FNO3S

Vibrational wavenumbers, cm⁻¹: 61, 77, 111, 168, 187, 245, 255, 335, 375, 444, 490, 575, 594, 698, 730, 805, 889, 912, 978, 1091, 1105, 1158, 1203, 1248, 1257, 1358, 1366, 1404, 1417, 1466, 1471, 1489, 1784, 2972, 3041, 3082, 3111, 3161, 3550
Zero-point energy: 279.1 kJ/mol
Entropy at 298.15 K (vibrations below 60 cm^-1 counted as 60): 403.3 J/(mol K)
Rotational constants (GHz): 2.196, 1.157, 1.020

### O=CCS(=O)(=O)NCBr, C3H6BrNO3S

Vibrational wavenumbers, cm⁻¹: 46, 72, 114, 139, 164, 226, 265, 309, 337, 464, 486, 514, 567, 616, 695, 724, 762, 847, 937, 962, 1007, 1148, 1191, 1208, 1240, 1289, 1317, 1411, 1415, 1424, 1469, 1495, 1777, 2970, 3061, 3119, 3140, 3222, 3540
Zero-point energy: 273.3 kJ/mol
Entropy at 298.15 K (vibrations below 60 cm^-1 counted as 60): 420.7 J/(mol K)
Rotational constants (GHz): 1.549, 0.685, 0.565